**Conformers, computed (isolated molecules, atoms numbered as in the SMILES, hydrogens last, ±0.4 kJ/mol)**

COC(=O)/C=C/[C@H](C=O)Oc1ccccc1

| conformer | shape | relative energy (kJ/mol) |
| --- | --- | --- |
| 1 | C1-O2-C3-O4 0°; O2-C3-C5-C6 180°; C5-C6-C7-C8 115°; C6-C7-C8-O9 70°; C6-C7-O10-C11 -83° | 0.0 |
| 2 | C1-O2-C3-O4 0°; O2-C3-C5-C6 1°; C5-C6-C7-C8 116°; C6-C7-C8-O9 83°; C6-C7-O10-C11 -170° | 1.2 |
| 3 | C1-O2-C3-O4 0°; O2-C3-C5-C6 -178°; C5-C6-C7-C8 -32°; C6-C7-C8-O9 87°; C6-C7-O10-C11 -172° | 4.5 |
| 4 | C1-O2-C3-O4 0°; O2-C3-C5-C6 178°; C5-C6-C7-C8 -101°; C6-C7-C8-O9 90°; C6-C7-O10-C11 -173° | 4.5 |
| 5 | C1-O2-C3-O4 0°; O2-C3-C5-C6 -3°; C5-C6-C7-C8 -104°; C6-C7-C8-O9 92°; C6-C7-O10-C11 -173° | 7.1 |

COC(=O)/C=C\[C@H](C=O)Oc1ccccc1

| conformer | shape | relative energy (kJ/mol) |
| --- | --- | --- |
| 1 | C1-O2-C3-O4 1°; O2-C3-C5-C6 171°; C5-C6-C7-C8 -96°; C6-C7-C8-O9 39°; C6-C7-O10-C11 -78° | 0.0 |
| 2 | C1-O2-C3-O4 0°; O2-C3-C5-C6 174°; C5-C6-C7-C8 -104°; C6-C7-C8-O9 36°; C6-C7-O10-C11 -77° | 0.2 |
| 3 | C1-O2-C3-O4 0°; O2-C3-C5-C6 -172°; C5-C6-C7-C8 -82°; C6-C7-C8-O9 -120°; C6-C7-O10-C11 -75° | 2.2 |
| 4 | C1-O2-C3-O4 1°; O2-C3-C5-C6 173°; C5-C6-C7-C8 -81°; C6-C7-C8-O9 39°; C6-C7-O10-C11 -158° | 4.4 |
| 5 | C1-O2-C3-O4 -5°; O2-C3-C5-C6 -19°; C5-C6-C7-C8 -74°; C6-C7-C8-O9 37°; C6-C7-O10-C11 -76° | 6.1 |

CP(C)/C=C/C=C/C=C/[SiH3]

| conformer | shape | relative energy (kJ/mol) |
| --- | --- | --- |
| 1 | C1-P2-C4-C5 130°; C4-C5-C6-C7 -180°; C6-C7-C8-C9 -179° | 0.0 |
| 2 | C1-P2-C4-C5 -52°; C4-C5-C6-C7 -180°; C6-C7-C8-C9 -180° | 11.9 |
| 3 | C1-P2-C4-C5 -132°; C4-C5-C6-C7 179°; C6-C7-C8-C9 -25° | 12.9 |
| 4 | C1-P2-C4-C5 128°; C4-C5-C6-C7 179°; C6-C7-C8-C9 8° | 13.3 |

CP(C)/C=C/C=C/C=C\[SiH3]

| conformer | shape | relative energy (kJ/mol) |
| --- | --- | --- |
| 1 | C1-P2-C4-C5 -129°; C4-C5-C6-C7 -180°; C6-C7-C8-C9 -179° | 0.0 |
| 2 | C1-P2-C4-C5 131°; C4-C5-C6-C7 -180°; C6-C7-C8-C9 -35° | 11.9 |
| 3 | C1-P2-C4-C5 -49°; C4-C5-C6-C7 -180°; C6-C7-C8-C9 -179° | 11.9 |
| 4 | C1-P2-C4-C5 -125°; C4-C5-C6-C7 -25°; C6-C7-C8-C9 178° | 12.3 |
| 5 | C1-P2-C4-C5 -21°; C4-C5-C6-C7 -22°; C6-C7-C8-C9 -178° | 14.0 |